Reaction thermochemistry (calculated, isolated molecules, 298.15 K, ±2 kJ/mol)

reaction                                                   type                                                          heat of reaction (kJ/mol)  ΔG (kJ/mol)  log10 K
C#CCC1CC=CCC1C(N)=O ⇌ C#CCC=CC(N)=O + C=CC=C               reverse of the Diels-Alder reaction with 1,3-butadiene        170.0                      102.4        -17.9
C#CCC1CC=CCC1C1CC1 ⇌ C#CCC=CC1CC1 + C=CC=C                 reverse of the Diels-Alder reaction with 1,3-butadiene        171.6                      107.2        -18.8
C#C + CCC=CCl ⇌ C#CCC=CCl + C                              reverse of the exchange of groups with methane                -24.4                      -23.8        4.2
C=CCC=CN ⇌ C#CCC=CN + [H][H]                               reverse of the hydrogenation of the C#C bond to C=C           169.3                      130.8        -22.9
C#CCC1CC=CCC1N(C)C ⇌ C#CCC=CN(C)C + C=CC=C                 reverse of the Diels-Alder reaction with 1,3-butadiene        147.5                      84.1         -14.7
C#CC(Cl)C=C[N+](=O)[O-] + Cl ⇌ C#CCC=C[N+](=O)[O-] + ClCl  reverse of the chlorination of a saturated carbon             98.5                       96.3         -16.9
CC=CC(C)(C)Cl ⇌ C=C(C)C=CC + Cl                            reverse of the addition of hydrogen chloride to the C=C bond  53.9                       8.6          -1.5
CC1(C=CC(=O)O)CC=CCC1 ⇌ C=C(C)C=CC(=O)O + C=CC=C           reverse of the Diels-Alder reaction with 1,3-butadiene        146.1                      82.8         -14.5
C=C(C=CN)CCl + Cl ⇌ C=C(C)C=CN + ClCl                      reverse of the chlorination of a saturated carbon             114.0                      112.1        -19.6
CC(C)C=CN(C)C ⇌ C=C(C)C=CN(C)C + [H][H]                    reverse of the hydrogenation of the C=C bond                  99.0                       63.7         -11.2
COC=CC(C)CCl ⇌ C=C(C)C=COC + Cl                            reverse of the addition of hydrogen chloride to the C=C bond  38.4                       -4.4         0.8
CP(C)C=CC(C)(C)O ⇌ C=C(C)C=CP(C)C + O                      reverse of the addition of water to the C=C bond              36.6                       -10.8        1.9